Calculated isomers of C13H19BrO (gas phase, 298.15 K, ±0.011 eV)

{"isomer": "C#C[C@H]1CC[C@@H](Br)C[C@@]1(C(C)=O)C(C)C", "relative_enthalpy_ev": 0.000}
{"isomer": "C#C[C@H]1CC[C@H](Br)C[C@]1(C(C)=O)C(C)C", "relative_enthalpy_ev": 0.027}
{"isomer": "C#C[C@H]1CC[C@@H](Br)C[C@]1(C(C)=O)C(C)C", "relative_enthalpy_ev": 0.070}
{"isomer": "C#C[C@H]1CC[C@H](Br)C[C@@]1(C(C)=O)C(C)C", "relative_enthalpy_ev": 0.124}